**Vibrations (computed, gas phase, harmonic)**

O=C(C[SiH3])C[N+](=O)[O-], C3H7NO3Si:

Frequencies (harmonic, cm-1): 32, 46, 66, 96, 149, 186, 388, 460, 481, 530, 552, 583, 669, 731, 762, 837, 880, 938, 961, 962, 969, 991, 1106, 1154, 1218, 1261, 1322, 1412, 1450, 1467, 1610, 1766, 2269, 2278, 2281, 3072, 3111, 3138, 3192
Zero-point energy: 64.9 kcal/mol
Entropy at 298.15 K (vibrations below 60 cm^-1 counted as 60): 407.8 J/(mol K)
Rotational constants (GHz): 2.322, 1.256, 0.946

O=C(C[SiH3])C[SiH3], C3H10OSi2:

Frequencies (harmonic, cm-1): 44, 56, 113, 127, 141, 162, 392, 495, 527, 530, 574, 577, 660, 714, 826, 844, 868, 894, 932, 948, 964, 966, 968, 969, 1048, 1138, 1166, 1171, 1273, 1449, 1452, 1748, 2250, 2251, 2262, 2263, 2278, 2281, 3055, 3056, 3122, 3124
Zero-point energy: 72.4 kcal/mol
Entropy at 298.15 K (vibrations below 60 cm^-1 counted as 60): 393.6 J/(mol K)
Rotational constants (GHz): 4.489, 1.046, 0.947